## Electron affinities of radicals, calculated (isolated molecules, 298.15 K, from a machine-learned potential, ±2 kJ/mol)

radical	anion	electron affinity (kJ/mol)
CN(Cc1ccc([NH])cc1)N=O	CN(Cc1ccc([NH-])cc1)N=O	198.8